Reaction enthalpies from bond strengths (calculated, gas phase, 298.15 K, bond dissociation enthalpies in kJ/mol, machine-learned potential, ±2 kJ/mol):

C=Cc1cccc(N)c1 + Br -> C=CBr + Nc1ccccc1; broken C-C in C=Cc1cccc(N)c1 483.8, Br-H in Br 364.7; formed C-Br in C=CBr 333.9, C-H in Nc1ccccc1 470.3; ΔH 848.5 - 804.2 = 44.3 kJ/mol